**Enthalpies of homolysis, calculated (isolated molecules, 298.15 K, ±0.5 kcal/mol)**

**C=C(C)c1ccncn1**

bond,radicals formed,enthalpy of homolysis (kcal/mol)
C-C,C=[C]c1ccncn1 + [CH3],97.5
C-C,C=[C]C + [c]1ccncn1,109.5
C-H,[CH]=C(C)c1ccncn1 + [H],111.5
C-H,[CH2]C(=C)c1ccncn1 + [H],89.3
C-H,C=C(C)c1[c]cncn1 + [H],113.0
C-H,C=C(C)c1c[c]ncn1 + [H],106.7
C-H,C=C(C)c1ccn[c]n1 + [H],108.4

**C=CCNS(=O)(=O)CN**

bond,radicals formed,enthalpy of homolysis (kcal/mol)
C-C,[CH]=C + [CH2]NS(=O)(=O)CN,95.7
C-N,[CH2]C=C + [NH]S(=O)(=O)CN,73.5
N-S,C=CC[NH] + NC[S](=O)=O,72.8
C-S,C=CCN[S](=O)=O + [CH2]N,68.7
C-N,[CH2]S(=O)(=O)NCC=C + [NH2],89.7
C-H,[CH]=CCNS(=O)(=O)CN + [H],111.2
C-H,C=[C]CNS(=O)(=O)CN + [H],108.9
C-H,C=C[CH]NS(=O)(=O)CN + [H],80.6
N-H,C=CC[N]S(=O)(=O)CN + [H],100.2
C-H,C=CCNS(=O)(=O)[CH]N + [H],92.5
N-H,C=CCNS(=O)(=O)C[NH] + [H],102.9